Electron affinities of radicals (computed, isolated molecules, 298.15 K, ±0.6 kcal/mol)

radical: anion; electron affinity (kcal/mol)
OCCC1=CC(c2cccs2)=N[N]1: OCCc1cc(-c2cccs2)n[n-]1; 74.0
O=S(=O)([N]c1ncnc(Cc2ccccc2)n1)C1NCCCS1: O=S(=O)([N-]c1ncnc(Cc2ccccc2)n1)C1NCCCS1; 99.7
O=S(=O)(Nc1ncnc(Cc2ccccc2)n1)[C]1NCCCS1: O=S(=O)(Nc1ncnc(Cc2ccccc2)n1)[C-]1NCCCS1; 47.1
O=C([CH]c1cccs1)ON=Cc1ccncc1: O=C([CH-]c1cccs1)ON=Cc1ccncc1; 52.8
Cc1cnc([S])nc1: Cc1cnc([S-])nc1; 62.0
COC(=O)c1ccc([O])cc1: COC(=O)c1ccc([O-])cc1; 65.8